Bond dissociation enthalpy by substituent (computed, isolated molecules, 298.15 K, ±3 kJ/mol)

substituent	molecule	product	bond dissociation enthalpy (kJ/mol)
4-chlorophenyl	O=CN(CCC(=O)O)Cc1ccc(Cl)cc1	O=C[N]CCC(=O)O + [CH2]c1ccc(Cl)cc1	347.1
H	CN(C=O)CCC(=O)O	[CH3] + O=C[N]CCC(=O)O	393.1
carbamoyl	NC(=O)CN(C=O)CCC(=O)O	[CH2]C(N)=O + O=C[N]CCC(=O)O	387.6
2-hydroxyethyl	O=CN(CCCO)CCC(=O)O	O=C[N]CCC(=O)O + [CH2]CCO	406.7
trifluoromethyl	O=CN(CCC(=O)O)CC(F)(F)F	O=C[N]CCC(=O)O + [CH2]C(F)(F)F	392.7
methylsulfinyl	CS(=O)CN(C=O)CCC(=O)O	[CH2]S(C)=O + O=C[N]CCC(=O)O	392.9
silyl	O=CN(C[SiH3])CCC(=O)O	O=C[N]CCC(=O)O + [CH2][SiH3]	371.6